## Computed enthalpies of homolysis (gas phase, 298.15 K, some bonds left out, machine-learned potential, ±0.02 eV)

### C=CC(COC)NC=CC=O

bond	radicals formed	enthalpy of homolysis (eV)
C-N	C=C[CH]COC + [NH]C=CC=O	2.865
C-C	C=C[CH]NC=CC=O + [CH2]OC	2.995
C-H	C=C[C](COC)NC=CC=O + hydrogen atom, [H]	3.408
C-O	C=CC(C[O])NC=CC=O + methyl radical, [CH3]	3.676
C-O	[CH2]C(C=C)NC=CC=O + methoxy radical, C[O]	3.756
C-C	vinyl radical, [CH]=C + COC[CH]NC=CC=O	3.931
C-H	C=CC(COC)NC=C[C]=O + hydrogen atom, [H]	3.961
N-H	C=CC(COC)[N]C=CC=O + hydrogen atom, [H]	4.109
C-H	C=CC([CH]OC)NC=CC=O + hydrogen atom, [H]	4.165
C-H	[CH2]OCC(C=C)NC=CC=O + hydrogen atom, [H]	4.204
C-C	[CH]=CNC(C=C)COC + formyl radical, [CH]=O	4.614
C-H	C=CC(COC)N[C]=CC=O + hydrogen atom, [H]	4.720
C-N	C=CC([NH])COC + [CH]=CC=O	4.739
C-H	C=[C]C(COC)NC=CC=O + hydrogen atom, [H]	4.791
C-H	[CH]=CC(COC)NC=CC=O + hydrogen atom, [H]	4.812
C-H	C=CC(COC)NC=[C]C=O + hydrogen atom, [H]	5.036

### C=CC(COC)NC=CCF

bond	radicals formed	enthalpy of homolysis (eV)
C-N	C=C[CH]COC + [NH]C=CCF	2.576
C-C	C=C[CH]NC=CCF + [CH2]OC	2.839
C-H	C=C[C](COC)NC=CCF + hydrogen atom, [H]	3.458
C-H	C=CC(COC)NC=C[CH]F + hydrogen atom, [H]	3.627
C-O	C=CC(C[O])NC=CCF + methyl radical, [CH3]	3.637
N-H	C=CC(COC)[N]C=CCF + hydrogen atom, [H]	3.743
C-O	[CH2]C(C=C)NC=CCF + methoxy radical, C[O]	3.792
C-C	vinyl radical, [CH]=C + COC[CH]NC=CCF	3.964
C-F	[CH2]C=CNC(C=C)COC + fluorine atom, [F]	4.145
C-H	[CH2]OCC(C=C)NC=CCF + hydrogen atom, [H]	4.190
C-H	C=CC([CH]OC)NC=CCF + hydrogen atom, [H]	4.205
C-N	C=CC([NH])COC + [CH]=CCF	4.421
C-C	[CH]=CNC(C=C)COC + [CH2]F	4.535
C-H	C=CC(COC)N[C]=CCF + hydrogen atom, [H]	4.652
C-H	C=[C]C(COC)NC=CCF + hydrogen atom, [H]	4.758
C-H	[CH]=CC(COC)NC=CCF + hydrogen atom, [H]	4.805
C-H	C=CC(COC)NC=[C]CF + hydrogen atom, [H]	4.817

### C=CC(Cc1ccccc1)NC=CC(C)(C)C

bond	radicals formed	enthalpy of homolysis (eV)
C-C	C=C[CH]NC=CC(C)(C)C + benzyl radical, [CH2]c1ccccc1	2.422
C-N	C=C[CH]Cc1ccccc1 + CC(C)(C)C=C[NH]	2.489
C-C	C=CC(Cc1ccccc1)NC=C[C](C)C + methyl radical, [CH3]	3.102
C-H	C=C[C](Cc1ccccc1)NC=CC(C)(C)C + hydrogen atom, [H]	3.378
N-H	C=CC(Cc1ccccc1)[N]C=CC(C)(C)C + hydrogen atom, [H]	3.679
C-H	C=CC([CH]c1ccccc1)NC=CC(C)(C)C + hydrogen atom, [H]	3.867
C-C	vinyl radical, [CH]=C + CC(C)(C)C=CN[CH]Cc1ccccc1	3.983
C-C	[CH]=CNC(C=C)Cc1ccccc1 + tert-butyl radical, C[C](C)C	4.249
C-N	C=CC([NH])Cc1ccccc1 + [CH]=CC(C)(C)C	4.288
C-H	[CH2]C(C)(C)C=CNC(C=C)Cc1ccccc1 + hydrogen atom, [H]	4.386
C-C	[CH2]C(C=C)NC=CC(C)(C)C + phenyl radical, [c]1ccccc1	4.528
C-H	C=CC(Cc1ccccc1)N[C]=CC(C)(C)C + hydrogen atom, [H]	4.615
C-H	C=CC(Cc1ccccc1)NC=[C]C(C)(C)C + hydrogen atom, [H]	4.718
C-H	C=[C]C(Cc1ccccc1)NC=CC(C)(C)C + hydrogen atom, [H]	4.758
C-H	[CH]=CC(Cc1ccccc1)NC=CC(C)(C)C + hydrogen atom, [H]	4.827
C-H	C=CC(Cc1[c]cccc1)NC=CC(C)(C)C + hydrogen atom, [H]	4.879
C-H	C=CC(Cc1c[c]ccc1)NC=CC(C)(C)C + hydrogen atom, [H]	4.880
C-H	C=CC(Cc1cc[c]cc1)NC=CC(C)(C)C + hydrogen atom, [H]	4.897

### C=CC(Cl)NC=CCC(=O)O

bond	radicals formed	enthalpy of homolysis (eV)
C-N	C=C[CH]Cl + [NH]C=CCC(=O)O	2.640
C-Cl	C=C[CH]NC=CCC(=O)O + chlorine atom, [Cl]	2.908
C-C	[CH2]C=CNC(Cl)C=C + O=[C]O	3.363
C-H	C=CC(Cl)NC=C[CH]C(=O)O + hydrogen atom, [H]	3.465
C-H	C=C[C](Cl)NC=CCC(=O)O + hydrogen atom, [H]	3.511
N-H	C=CC(Cl)[N]C=CCC(=O)O + hydrogen atom, [H]	3.794
C-C	vinyl radical, [CH]=C + O=C(O)CC=CN[CH]Cl	4.239
C-C	[CH]=CNC(Cl)C=C + [CH2]C(=O)O	4.359
C-N	C=CC([NH])Cl + [CH]=CCC(=O)O	4.521
C-H	C=CC(Cl)N[C]=CCC(=O)O + hydrogen atom, [H]	4.706
C-O	C=CC(Cl)NC=CC[C]=O + hydroxyl radical, [OH]	4.778
C-H	C=[C]C(Cl)NC=CCC(=O)O + hydrogen atom, [H]	4.801
C-H	[CH]=CC(Cl)NC=CCC(=O)O + hydrogen atom, [H]	4.848
C-H	C=CC(Cl)NC=[C]CC(=O)O + hydrogen atom, [H]	4.887

### C=CC(F)NC=CCF

bond	radicals formed	enthalpy of homolysis (eV)
C-N	C=C[CH]F + [NH]C=CCF	2.741
C-H	C=CC(F)NC=C[CH]F + hydrogen atom, [H]	3.628
C-H	C=C[C](F)NC=CCF + hydrogen atom, [H]	3.659
N-H	C=CC(F)[N]C=CCF + hydrogen atom, [H]	3.817
C-F	[CH2]C=CNC(F)C=C + fluorine atom, [F]	4.154
C-F	C=C[CH]NC=CCF + fluorine atom, [F]	4.194
C-C	vinyl radical, [CH]=C + F[CH]NC=CCF	4.383
C-N	C=CC([NH])F + [CH]=CCF	4.475
C-C	[CH]=CNC(F)C=C + [CH2]F	4.537
C-H	C=CC(F)N[C]=CCF + hydrogen atom, [H]	4.705
C-H	C=[C]C(F)NC=CCF + hydrogen atom, [H]	4.801
C-H	C=CC(F)NC=[C]CF + hydrogen atom, [H]	4.851
C-H	[CH]=CC(F)NC=CCF + hydrogen atom, [H]	4.864

### C=CC(F)NC=COC(F)(F)F

bond	radicals formed	enthalpy of homolysis (eV)
C-N	C=C[CH]F + [NH]C=COC(F)(F)F	2.710
C-O	C=CC(F)NC=C[O] + F[C](F)F	2.959
C-H	C=C[C](F)NC=COC(F)(F)F + hydrogen atom, [H]	3.693
N-H	C=CC(F)[N]C=COC(F)(F)F + hydrogen atom, [H]	3.829
C-F	C=C[CH]NC=COC(F)(F)F + fluorine atom, [F]	4.201
C-C	vinyl radical, [CH]=C + F[CH]NC=COC(F)(F)F	4.369
C-N	C=CC([NH])F + [CH]=COC(F)(F)F	4.543
C-H	C=CC(F)N[C]=COC(F)(F)F + hydrogen atom, [H]	4.793
C-O	[CH]=CNC(F)C=C + [O]C(F)(F)F	4.805
C-H	C=[C]C(F)NC=COC(F)(F)F + hydrogen atom, [H]	4.805
C-H	[CH]=CC(F)NC=COC(F)(F)F + hydrogen atom, [H]	4.873
C-H	C=CC(F)NC=[C]OC(F)(F)F + hydrogen atom, [H]	5.003
C-F	C=CC(F)NC=CO[C](F)F + fluorine atom, [F]	5.546

### C=CC(N)NC=CC(=C)C

bond	radicals formed	enthalpy of homolysis (eV)
C-N	C=C[CH]N + C=C(C)C=C[NH]	2.025
C-N	C=C[CH]NC=CC(=C)C + amino radical, [NH2]	2.919
C-H	C=C[C](N)NC=CC(=C)C + hydrogen atom, [H]	3.324
N-H	C=CC(N)[N]C=CC(=C)C + hydrogen atom, [H]	3.546
C-C	C=[C]C=CNC(N)C=C + methyl radical, [CH3]	3.862
C-H	[CH2]C(=C)C=CNC(N)C=C + hydrogen atom, [H]	3.909
C-C	vinyl radical, [CH]=C + C=C(C)C=CN[CH]N	3.983
C-N	C=CC([NH])N + [CH]=CC(=C)C	4.350
N-H	C=CC([NH])NC=CC(=C)C + hydrogen atom, [H]	4.407
C-H	C=CC(N)NC=[C]C(=C)C + hydrogen atom, [H]	4.570
C-H	C=CC(N)N[C]=CC(=C)C + hydrogen atom, [H]	4.574
C-H	C=[C]C(N)NC=CC(=C)C + hydrogen atom, [H]	4.744
C-H	[CH]=CC(N)NC=CC(=C)C + hydrogen atom, [H]	4.786
C-H	[CH]=C(C)C=CNC(N)C=C + hydrogen atom, [H]	4.790
C-C	[CH]=CNC(N)C=C + C=[C]C	5.001

### C=CC(N)NC=CCl

bond	radicals formed	enthalpy of homolysis (eV)
C-N	C=C[CH]N + [NH]C=CCl	2.296
C-N	C=C[CH]NC=CCl + amino radical, [NH2]	2.905
C-H	C=C[C](N)NC=CCl + hydrogen atom, [H]	3.272
N-H	C=CC(N)[N]C=CCl + hydrogen atom, [H]	3.730
C-C	vinyl radical, [CH]=C + N[CH]NC=CCl	4.038
C-Cl	[CH]=CNC(N)C=C + chlorine atom, [Cl]	4.278
N-H	C=CC([NH])NC=CCl + hydrogen atom, [H]	4.459
C-N	C=CC([NH])N + [CH]=CCl	4.467
C-H	C=CC(N)N[C]=CCl + hydrogen atom, [H]	4.620
C-H	C=[C]C(N)NC=CCl + hydrogen atom, [H]	4.731
C-H	[CH]=CC(N)NC=CCl + hydrogen atom, [H]	4.852
C-H	C=CC(N)NC=[C]Cl + hydrogen atom, [H]	4.894